Electron affinities of radicals (calculated, isolated molecules, 298.15 K, machine-learned potential, ±2 kJ/mol)

radical: anion; electron affinity (kJ/mol)
COC(=O)[C]1CN(C(=O)OC)CCO1: COC(=O)[C-]1CN(C(=O)OC)CCO1; 156
COC(=O)[C]1CN(C=O)CCO1: COC(=O)[C-]1CN(C=O)CCO1; 172
COC(=O)[C]1CN(C(N)=O)CCO1: COC(=O)[C-]1CN(C(N)=O)CCO1; 178
COC(=O)C1CN(C([NH])=O)CCO1: COC(=O)C1CN(C([NH-])=O)CCO1; 280